Reaction enthalpies from bond strengths, calculated (isolated molecules, 298.15 K, bond dissociation enthalpies in kcal/mol, from a machine-learned potential, ±0.5 kcal/mol)

O=C(O)c1ccc([N+](=O)[O-])o1 + ammonia, N -> NC(=O)c1ccc([N+](=O)[O-])o1 + water, O; broken C-O in O=C(O)c1ccc([N+](=O)[O-])o1 109.6, N-H in ammonia, N 107.2; formed C-N in NC(=O)c1ccc([N+](=O)[O-])o1 102.9, O-H in water, O 118.6; ΔH 216.8 - 221.5 = -4.7 kcal/mol

O=Cc1ccc(Cl)o1 + hydrogen fluoride, F -> O=Cc1cc(F)c(Cl)o1 + hydrogen, [H][H]; broken C-H in O=Cc1ccc(Cl)o1 121.4, F-H in hydrogen fluoride, F 136.3; formed C-F in O=Cc1cc(F)c(Cl)o1 126.9, H-H in hydrogen, [H][H] 104.1; ΔH 257.7 - 231.0 = 26.7 kcal/mol

OCc1ccc(Cc2ccccc2)o1 + hydrogen fluoride, F -> FCc1ccc(Cc2ccccc2)o1 + water, O; broken C-O in OCc1ccc(Cc2ccccc2)o1 77.1, F-H in hydrogen fluoride, F 136.3; formed C-F in FCc1ccc(Cc2ccccc2)o1 95.0, O-H in water, O 118.6; ΔH 213.4 - 213.6 = -0.2 kcal/mol

OCc1ccc(S)o1 + ammonia, N -> Nc1ccc(S)o1 + methanol, CO; broken C-C in OCc1ccc(S)o1 107.5, N-H in ammonia, N 107.2; formed C-N in Nc1ccc(S)o1 111.4, C-H in methanol, CO 96.0; ΔH 214.7 - 207.4 = 7.3 kcal/mol